Computed acidities of O=NC(CF)CC(=O)O (isolated molecules, 298.15 K, machine-learned potential, ±2 kJ/mol):

ion formed           atom  deprotonation enthalpy (kJ/mol)
O=NC(CF)CC(=O)[O-]   O     1384.8
O=NC([CH-]C(=O)O)CF  C     1462.3